## Bond dissociation enthalpies (calculated, gas phase, 298.15 K, ±0.02 eV)

### O=[N+]([O-])CNCC1CC1

| bond | radicals formed | bond dissociation enthalpy (eV) |
| --- | --- | --- |
| C-N | [CH2][N+](=O)[O-] + [NH]CC1CC1 | 3.836 |
| C-N | [NH]C[N+](=O)[O-] + [CH2]C1CC1 | 3.659 |
| C-C | [CH2]NC[N+](=O)[O-] + [CH]1CC1 | 4.099 |
| C-H | O=[N+]([O-])[CH]NCC1CC1 + [H] | 3.663 |
| N-H | O=[N+]([O-])C[N]CC1CC1 + [H] | 4.430 |
| C-H | O=[N+]([O-])CN[CH]C1CC1 + [H] | 4.052 |
| C-H | O=[N+]([O-])CNC[C]1CC1 + [H] | 4.669 |
| C-H | O=[N+]([O-])CNCC1[CH]C1 + [H] | 4.737 |
| C-N | O=[N+][O-] + [CH2]NCC1CC1 | 2.548 |

### O=[N+]([O-])CNCF

| bond | radicals formed | bond dissociation enthalpy (eV) |
| --- | --- | --- |
| C-N | [CH2][N+](=O)[O-] + [NH]CF | 3.801 |
| C-N | [NH]C[N+](=O)[O-] + [CH2]F | 3.993 |
| C-F | [CH2]NC[N+](=O)[O-] + [F] | 4.835 |
| C-H | O=[N+]([O-])[CH]NCF + [H] | 3.749 |
| N-H | O=[N+]([O-])C[N]CF + [H] | 4.512 |
| C-H | O=[N+]([O-])CN[CH]F + [H] | 4.303 |
| C-N | O=[N+][O-] + [CH2]NCF | 2.466 |

### O=[N+]([O-])CNC[N+](=O)[O-]

| bond | radicals formed | bond dissociation enthalpy (eV) |
| --- | --- | --- |
| C-N | [CH2][N+](=O)[O-] + [NH]C[N+](=O)[O-] | 3.692 |
| C-H | O=[N+]([O-])[CH]NC[N+](=O)[O-] + [H] | 3.752 |
| N-H | O=[N+]([O-])C[N]C[N+](=O)[O-] + [H] | 4.593 |
| C-N | O=[N+][O-] + [CH2]NC[N+](=O)[O-] | 2.375 |